Electron affinities of radicals, computed (isolated molecules, 298.15 K, ±0.02 eV):

radical: anion | electron affinity (eV)
[NH]c1ccc2cccc(S)c2c1: [NH-]c1ccc2cccc(S)c2c1 | 2.077
Nc1ccc2cccc([S])c2c1: Nc1ccc2cccc([S-])c2c1 | 2.332